## Acidities (calculated, gas phase, 298.15 K, ±2 kJ/mol)

### O=C1CC(c2ccccc2)N1

{"ion_formed": "O=C1CC(c2ccccc2)[N-]1", "atom": "N", "deprotonation_enthalpy_kj_per_mol": 1479.8}
{"ion_formed": "O=C1[CH-]C(c2ccccc2)N1", "atom": "C", "deprotonation_enthalpy_kj_per_mol": 1547.4}

### O=C(C=CCBr)CF

{"ion_formed": "O=C(C=CCBr)[CH-]F", "atom": "C", "deprotonation_enthalpy_kj_per_mol": 1468.7}